Proton affinities, calculated (gas phase, 298.15 K, ±1.9 kJ/mol):

SC(=CCl)C1CC1:

ion formed: atom | proton affinity (kJ/mol)
- [SH2+]C(=CCl)C1CC1: S | 777.2

C=CCC(=O)C1CC1:

- C=CCC(=[OH+])C1CC1: O | 873.4

CC#CC(=O)C1CC1:

- CC#CC(=[OH+])C1CC1: O | 871.1